# Bonds broken and formed, calculated (isolated molecules, 298.15 K, bond dissociation enthalpies in kcal/mol, ±0.4 kcal/mol)

O=CN1CCCC1 + [H][H] (hydrogen) → C=O (formaldehyde) + C1CCNC1 (pyrrolidine)
Broken: C-N in O=CN1CCCC1 92.0, H-H in [H][H] (hydrogen) 104.1
Formed: C-H in C=O (formaldehyde) 88.1, N-H in C1CCNC1 (pyrrolidine) 91.4
ΔH = 196.1 - 179.5 = 16.6 kcal/mol